**Computed enthalpies of homolysis of C=CC=C=CC(C)=O (isolated molecules, 298.15 K, from a machine-learned potential, ±0.5 kcal/mol)**

bond	radicals formed	enthalpy of homolysis (kcal/mol)
C-C	[CH]=C=CC=C + acetyl radical (C[C]=O)	69.1
C-H	C=C[C]=C=CC(C)=O + hydrogen atom ([H])	84.3
C-H	C=CC=C=[C]C(C)=O + hydrogen atom ([H])	85.7
C-C	C=CC=C=C[C]=O + methyl radical ([CH3])	86.4
C-C	vinyl radical ([CH]=C) + [CH]=C=CC(C)=O	92.1
C-H	[CH2]C(=O)C=C=CC=C + hydrogen atom ([H])	96.5
C-H	C=[C]C=C=CC(C)=O + hydrogen atom ([H])	104.6
C-H	[CH]=CC=C=CC(C)=O + hydrogen atom ([H])	112.1